**Conformers of N#CC[C@@H](Cl)CCC1CCC1, computed (isolated molecules, atoms numbered as in the SMILES, hydrogens last, ±0.1 kcal/mol)**

conformer	shape	ΔE (kcal/mol)
1	C2-C3-C4-Cl5 175°; C3-C4-C6-C7 176°; C4-C6-C7-C8 -178°; C6-C7-C8-C9 68°	0.00
2	C2-C3-C4-Cl5 173°; C3-C4-C6-C7 177°; C4-C6-C7-C8 -60°; C6-C7-C8-C9 -59°	0.00
3	C2-C3-C4-Cl5 -71°; C3-C4-C6-C7 59°; C4-C6-C7-C8 173°; C6-C7-C8-C9 -68°	0.74
4	C2-C3-C4-Cl5 -67°; C3-C4-C6-C7 173°; C4-C6-C7-C8 -180°; C6-C7-C8-C9 -172°	0.75
5	C2-C3-C4-Cl5 -67°; C3-C4-C6-C7 178°; C4-C6-C7-C8 -58°; C6-C7-C8-C9 -60°	0.81